**Calculated bonds broken and formed (gas phase, 298.15 K, bond dissociation enthalpies in kJ/mol, machine-learned potential, ±2 kJ/mol)**

[O-][N+]#Cc1ccc(F)cc1 + C -> CF + [O-][N+]#Cc1ccccc1; broken F-C in [O-][N+]#Cc1ccc(F)cc1 529.2, C-H in C 438.0; formed F-C in CF 461.5, C-H in [O-][N+]#Cc1ccccc1 474.0; ΔH 967.2 - 935.5 = 31.7 kJ/mol